Deprotonation enthalpies, computed (isolated molecules, 298.15 K, from a machine-learned potential, ±0.02 eV):

Nc1cccc(F)n1

| ion formed | atom | deprotonation enthalpy (eV) |
| --- | --- | --- |
| [NH-]c1cccc(F)n1 | N | 15.435 |

Nc1cccc(N)n1

| ion formed | atom | deprotonation enthalpy (eV) |
| --- | --- | --- |
| [NH-]c1cccc(N)n1 | N | 15.774 |

Nc1cccc(O)n1

| ion formed | atom | deprotonation enthalpy (eV) |
| --- | --- | --- |
| Nc1cccc([O-])n1 | O | 15.146 |
| [NH-]c1cccc(O)n1 | N | 15.585 |

Nc1cccc(S)n1

| ion formed | atom | deprotonation enthalpy (eV) |
| --- | --- | --- |
| Nc1cccc([S-])n1 | S | 14.808 |
| [NH-]c1cccc(S)n1 | N | 15.477 |

O=C(O)c1cccc(C(=O)O)n1

| ion formed | atom | deprotonation enthalpy (eV) |
| --- | --- | --- |
| O=C([O-])c1cccc(C(=O)O)n1 | O | 14.252 |

O=C(O)c1cccc(Cc2ccccc2)n1

| ion formed | atom | deprotonation enthalpy (eV) |
| --- | --- | --- |
| O=C([O-])c1cccc(Cc2ccccc2)n1 | O | 14.863 |

O=C(O)c1cccc(S)n1

| ion formed | atom | deprotonation enthalpy (eV) |
| --- | --- | --- |
| O=C(O)c1cccc([S-])n1 | S | 14.082 |
| O=C([O-])c1cccc(S)n1 | O | 14.770 |